# Conformers, calculated (gas phase, atoms numbered as in the SMILES, hydrogens last, ±0.4 kJ/mol)

## C=C[C@H](S/C=C/O)C(C)(C)C

conformer: shape, ΔE (kJ/mol)
- 1: C1-C2-C3-S4 -107°; C2-C3-S4-C5 75°; C3-S4-C5-C6 -103°; C5-C6-O7-H18 0°; C2-C3-C8-C9 -53°, 0.00
- 2: C1-C2-C3-S4 -110°; C2-C3-S4-C5 65°; C3-S4-C5-C6 116°; C5-C6-O7-H18 179°; C2-C3-C8-C9 -57°, 4.84
- 3: C1-C2-C3-S4 -106°; C2-C3-S4-C5 -42°; C3-S4-C5-C6 104°; C5-C6-O7-H18 -1°; C2-C3-C8-C9 69°, 7.15
- 4: C1-C2-C3-S4 -106°; C2-C3-S4-C5 -30°; C3-S4-C5-C6 -118°; C5-C6-O7-H18 2°; C2-C3-C8-C9 -55°, 8.28

## COC=C=CCOC

- 1: C1-O2-C3-C4 2°; C4-C5-C6-O7 125°; C5-C6-O7-C8 -69°, 0.00
- 2: C1-O2-C3-C4 -1°; C4-C5-C6-O7 128°; C5-C6-O7-C8 -71°, 0.94
- 3: C1-O2-C3-C4 0°; C4-C5-C6-O7 -127°; C5-C6-O7-C8 -177°, 2.00
- 4: C1-O2-C3-C4 0°; C4-C5-C6-O7 -132°; C5-C6-O7-C8 -177°, 3.07

## FCO[C@H](F)c1nnsn1

- 1: F1-C2-O3-C4 -71°; C2-O3-C4-F5 -70°; O3-C4-C6-N7 -132°, 0.00
- 2: F1-C2-O3-C4 -70°; C2-O3-C4-F5 -71°; O3-C4-C6-N7 -113°, 0.14
- 3: F1-C2-O3-C4 86°; C2-O3-C4-F5 70°; O3-C4-C6-N7 -90°, 1.40
- 4: F1-C2-O3-C4 -94°; C2-O3-C4-F5 43°; O3-C4-C6-N7 55°, 9.49
- 5: F1-C2-O3-C4 70°; C2-O3-C4-F5 -166°; O3-C4-C6-N7 58°, 14.06

## NS(=O)(=O)[C@H]1C[C@H]2NCCC[C@@H]2CCN1[C@H](O)c1ccnnn1

- 1: H24-N1-S2-O3 -7°; N1-S2-C5-C6 -61°; C14-N15-C16-O17 63°; N15-C16-O17-H43 66°; N15-C16-C18-C19 113°; C6 on C7 equatorial; C13 on C12 equatorial; hydrogen bond O17-H···O3 1.94 Å, 0.00
- 2: H24-N1-S2-O3 2°; N1-S2-C5-C6 58°; C14-N15-C16-O17 -88°; N15-C16-O17-H43 -124°; N15-C16-C18-C19 -58°; C6 on C7 equatorial; C13 on C12 equatorial; hydrogen bond O17-H···N23 1.93 Å, 4.79
- 3: H24-N1-S2-O3 -28°; N1-S2-C5-C6 168°; C14-N15-C16-O17 59°; N15-C16-O17-H43 -114°; N15-C16-C18-C19 -59°; C6 on C7 equatorial; C13 on C12 equatorial; hydrogen bond N1-H···O17 2.09 Å; hydrogen bond O17-H···N23 1.96 Å, 5.93
- 4: H24-N1-S2-O3 -1°; N1-S2-C5-C6 62°; C14-N15-C16-O17 172°; N15-C16-O17-H43 -39°; N15-C16-C18-C19 66°; C6 on C7 equatorial; C13 on C12 equatorial; hydrogen bond O17-H···O4 1.95 Å, 14.99